Calculated electron affinities of radicals (isolated molecules, 298.15 K, machine-learned potential, ±0.5 kcal/mol)

{"radical": "COC[N]S(=O)(=O)CC1CC1", "anion": "COC[N-]S(=O)(=O)CC1CC1", "electron_affinity_kcal_per_mol": 72.4}
{"radical": "COCNS(=O)(=O)[CH]C1CC1", "anion": "COCNS(=O)(=O)[CH-]C1CC1", "electron_affinity_kcal_per_mol": 46.7}
{"radical": "COC[N]S(=O)(=O)CC=O", "anion": "COC[N-]S(=O)(=O)CC=O", "electron_affinity_kcal_per_mol": 83.6}
{"radical": "COCNS(=O)(=O)[CH]C=O", "anion": "COCNS(=O)(=O)[CH-]C=O", "electron_affinity_kcal_per_mol": 75.2}